# Bonds broken and formed, computed (gas phase, 298.15 K, bond dissociation enthalpies in kJ/mol, from a machine-learned potential, ±2 kJ/mol)

CCCCC(C)SC + [H][H] (hydrogen) -> CS (methanethiol) + CCCCCC (hexane): ΔH -38.2 kJ/mol
  broken: S-C in CCCCC(C)SC 299.5, H-H in [H][H] (hydrogen) 435.4
  formed: S-H in CS (methanethiol) 360.3, C-H in CCCCCC (hexane) 412.8

CCCCC(C)[N+](=O)[O-] + ClCl (chlorine) -> CC(Cl)CCC(C)[N+](=O)[O-] + Cl (hydrogen chloride): ΔH -136.4 kJ/mol
  broken: C-H in CCCCC(C)[N+](=O)[O-] 412.5, Cl-Cl in ClCl (chlorine) 242.0
  formed: C-Cl in CC(Cl)CCC(C)[N+](=O)[O-] 359.8, H-Cl in Cl (hydrogen chloride) 431.1

COC(=O)C(C)CCF + C (methane) -> CC(=O)C(C)CCF + CO (methanol): ΔH 66.4 kJ/mol
  broken: C-O in COC(=O)C(C)CCF 421.2, C-H in C (methane) 438.0
  formed: C-C in CC(=O)C(C)CCF 354.7, O-H in CO (methanol) 438.1

COC(=O)CCC(C)C + N (ammonia) -> CC(C)CCC(N)=O + CO (methanol): ΔH 18.3 kJ/mol
  broken: C-O in COC(=O)CCC(C)C 419.6, N-H in N (ammonia) 448.6
  formed: C-N in CC(C)CCC(N)=O 411.8, O-H in CO (methanol) 438.1